**Bond lengths and angles (calculated, isolated molecules, atoms numbered as in the SMILES, hydrogens last)**

C[Si](C)(C)[C@H]1C[C@@H]1c1ccc(F)cc1

bond: length (Å)
C1-Si2: 1.868
Si2-C3: 1.868
Si2-C4: 1.870
Si2-C5: 1.859
C5-C6: 1.510
C6-C7: 1.500
C7-C8: 1.484
C8:C9: 1.397
C9:C10: 1.389
C10:C11: 1.383
C11-F12: 1.345
C11:C13: 1.381
C13:C14: 1.391
C7-C5: 1.522
C14:C8: 1.395
C1-H15: 1.091
C1-H16: 1.091
C1-H17: 1.091
C3-H18: 1.091
C3-H19: 1.091
C3-H20: 1.091
C4-H21: 1.091
C4-H22: 1.091
C4-H23: 1.091
C5-H24: 1.086
C6-H25: 1.081
C6-H26: 1.081
C7-H27: 1.083
C9-H28: 1.082
C10-H29: 1.080
C13-H30: 1.080
C14-H31: 1.082

angle: value (degrees)
C1-Si2-C3: 109.9
C1-Si2-C4: 109.6
C1-Si2-C5: 109.0
C3-Si2-C4: 109.6
C3-Si2-C5: 109.6
C4-Si2-C5: 109.1
Si2-C5-C6: 122.1
Si2-C5-C7: 120.2
C6-C5-C7: 59.3
C5-C6-C7: 60.8
C6-C7-C8: 121.3
C6-C7-C5: 59.9
C8-C7-C5: 120.2
C7-C8-C9: 122.2

O=C[C@H](F)OC(=O)c1nnno1

bond: length (Å)
O1=C2: 1.200
C2-C3: 1.531
C3-F4: 1.358
C3-O5: 1.410
O5-C6: 1.340
C6=O7: 1.196
C6-C8: 1.488
C8:N9: 1.294
N9:N10: 1.379
N10:N11: 1.250
N11:O12: 1.415
O12:C8: 1.321
C2-H13: 1.099
C3-H14: 1.087

angle: value (degrees)
O1-C2-C3: 120.8
C2-C3-F4: 109.5
C2-C3-O5: 113.1
F4-C3-O5: 109.4
C3-O5-C6: 114.7
O5-C6-O7: 126.0
O5-C6-C8: 110.5
O7-C6-C8: 123.5
C6-C8-N9: 128.0
C6-C8-O12: 118.1
N9-C8-O12: 114.0
C8-N9-N10: 103.3
N9-N10-N11: 111.9
N10-N11-O12: 107.5